# Conformers, calculated (gas phase, atoms numbered as in the SMILES, hydrogens last, from a machine-learned potential, ±0.4 kJ/mol)

## Br[C@@H]1CCC[C@@H](/C=N\[C@H]2C[C@H]3CCN[C@H]3N2)C1

{"conformer": "1", "shape": "C5-C6-C7-N8 -150°; C7-N8-C9-C10 92°; Br1 on C2 equatorial; C7 on C6 axial", "energy_above_the_lowest_kj_per_mol": 0.0}
{"conformer": "2", "shape": "C5-C6-C7-N8 -151°; C7-N8-C9-C10 91°; Br1 on C2 equatorial; C7 on C6 axial", "energy_above_the_lowest_kj_per_mol": 11.4}
{"conformer": "3", "shape": "C5-C6-C7-N8 -133°; C7-N8-C9-C10 169°; Br1 on C2 equatorial; C7 on C6 axial", "energy_above_the_lowest_kj_per_mol": 12.6}
{"conformer": "4", "shape": "C5-C6-C7-N8 -76°; C7-N8-C9-C10 106°; hydrogen bond N14-H···N8 2.29 Å", "energy_above_the_lowest_kj_per_mol": 12.8}

## Cc1ccc([C@@H]2[C@H]3[C@@H](B(O)O)[C@@H]23)cc1

{"conformer": "1", "shape": "C4-C5-C6-C7 -145°; C7-C8-B9-O10 -13°; C8-B9-O10-H23 -2°; C8-B9-O11-H24 179°", "energy_above_the_lowest_kj_per_mol": 0.0}
{"conformer": "2", "shape": "C4-C5-C6-C7 -145°; C7-C8-B9-O10 72°; C8-B9-O10-H23 -179°; C8-B9-O11-H24 2°", "energy_above_the_lowest_kj_per_mol": 4.8}
{"conformer": "3", "shape": "C4-C5-C6-C7 31°; C7-C8-B9-O10 35°; C8-B9-O10-H23 180°; C8-B9-O11-H24 0°", "energy_above_the_lowest_kj_per_mol": 5.1}
{"conformer": "4", "shape": "C4-C5-C6-C7 -74°; C7-C8-B9-O10 95°; C8-B9-O10-H23 0°; C8-B9-O11-H24 4°", "energy_above_the_lowest_kj_per_mol": 13.9}
{"conformer": "5", "shape": "C4-C5-C6-C7 127°; C7-C8-B9-O10 152°; C8-B9-O10-H23 -3°; C8-B9-O11-H24 0°", "energy_above_the_lowest_kj_per_mol": 14.2}

## NC(=O)c1ccc2cc(C3CC3)oc2c1

{"conformer": "1", "shape": "H16-N1-C2-O3 -159°; N1-C2-C4-C5 17°; C8-C9-C10-C11 -147°", "energy_above_the_lowest_kj_per_mol": 0.0}
{"conformer": "2", "shape": "H16-N1-C2-O3 158°; N1-C2-C4-C5 162°; C8-C9-C10-C11 146°", "energy_above_the_lowest_kj_per_mol": 1.2}
{"conformer": "3", "shape": "H16-N1-C2-O3 -159°; N1-C2-C4-C5 16°; C8-C9-C10-C11 14°", "energy_above_the_lowest_kj_per_mol": 4.2}
{"conformer": "4", "shape": "H16-N1-C2-O3 158°; N1-C2-C4-C5 -20°; C8-C9-C10-C11 -35°", "energy_above_the_lowest_kj_per_mol": 6.5}
{"conformer": "5", "shape": "H16-N1-C2-O3 -10°; N1-C2-C4-C5 -163°; C8-C9-C10-C11 -34°", "energy_above_the_lowest_kj_per_mol": 7.3}

## CCN[C@@]1(CCO)C[C@@H](N)CS[C@@H]1N(C)c1ncns1

{"conformer": "1", "shape": "C1-C2-N3-C4 114°; C2-N3-C4-C5 -64°; N3-C4-C5-C6 -65°; C4-C5-C6-O7 30°; C5-C6-O7-H31 8°; N3 on C4 axial; C5 on C4 equatorial; N10 on C9 axial; N14 on C13 axial; hydrogen bond O7-H···N3 1.87 Å", "energy_above_the_lowest_kj_per_mol": 0.0}
{"conformer": "2", "shape": "C1-C2-N3-C4 169°; C2-N3-C4-C5 46°; N3-C4-C5-C6 70°; C4-C5-C6-O7 -54°; C5-C6-O7-H31 34°; hydrogen bond O7-H···N3 2.01 Å", "energy_above_the_lowest_kj_per_mol": 0.8}
{"conformer": "3", "shape": "C1-C2-N3-C4 168°; C2-N3-C4-C5 40°; N3-C4-C5-C6 65°; C4-C5-C6-O7 90°; C5-C6-O7-H31 -179°", "energy_above_the_lowest_kj_per_mol": 8.2}
{"conformer": "4", "shape": "C1-C2-N3-C4 -162°; C2-N3-C4-C5 59°; N3-C4-C5-C6 64°; C4-C5-C6-O7 -65°; C5-C6-O7-H31 -174°; hydrogen bond N3-H···O7 2.23 Å", "energy_above_the_lowest_kj_per_mol": 19.5}
{"conformer": "5", "shape": "C1-C2-N3-C4 -59°; C2-N3-C4-C5 75°; N3-C4-C5-C6 155°; C4-C5-C6-O7 176°; C5-C6-O7-H31 -64°", "energy_above_the_lowest_kj_per_mol": 26.6}